Proton affinities, calculated (gas phase, 298.15 K, ±0.02 eV)

CC(=O)OC(C)(O)C#N:

ion formed: atom | proton affinity (eV)
CC(=O)OC(C)(O)C#[NH+]: N | 8.155

C=CC=C(C=O)C(=C)C:

C=CC=C(C=[OH+])C(=C)C: O | 8.864

NC(=O)c1cccc(N)n1:

NC(=O)c1cccc(N)[nH+]1: N | 9.805
NC(=[OH+])c1cccc(N)n1: O | 9.529
NC(=O)c1cccc([NH3+])n1: N | 8.789

Cc1ccc(C=COCCF)cc1:

Cc1ccc(C=C[OH+]CCF)cc1: O | 8.258

C1CC2OCCC2CO1:

C1CC2[OH+]CCC2CO1: O | 8.618
C1CC2C[OH+]CCC2O1: O | 8.596

C[Si](C)(C)C1CC1=O:

C[Si](C)(C)C1CC1=[OH+]: O | 8.574

COCNC(=O)C(N)[N+](=O)[O-]:

COCNC(=[OH+])C(N)[N+](=O)[O-]: O | 8.975
COCNC(=O)C([NH3+])[N+](=O)[O-]: N | 8.927

C=Cc1cncc(C(=O)O)c1:

C=Cc1c[nH+]cc(C(=O)O)c1: N | 9.549
C=Cc1cncc(C(O)=[OH+])c1: O | 8.341

c1ccc(CCNc2ccccc2)cc1:

c1ccc(CC[NH2+]c2ccccc2)cc1: N | 9.754

CC(=O)NC1CCCC(OC(C)=O)N1:

CC(=O)NC1CCCC(OC(C)=O)[NH2+]1: N | 10.049
CC(=O)OC1CCCC(NC(C)=[OH+])N1: O | 9.733

CC(Cl)=C=O:

CC(Cl)=C=[OH+]: O | 6.894